**Acidities (calculated, isolated molecules, 298.15 K, from a machine-learned potential, ±0.02 eV)**

**c1noc2c1CCCN2**

{"ion_formed": "c1noc2c1CCC[N-]2", "atom": "N", "deprotonation_enthalpy_ev": 15.386}

**O=C(CBr)OCCO**

{"ion_formed": "O=C([CH-]Br)OCCO", "atom": "C", "deprotonation_enthalpy_ev": 15.207}
{"ion_formed": "O=C(CBr)OCC[O-]", "atom": "O", "deprotonation_enthalpy_ev": 15.959}

**CC(=O)NN1C=CCC1**

{"ion_formed": "CC(=O)[N-]N1C=CCC1", "atom": "N", "deprotonation_enthalpy_ev": 15.231}
{"ion_formed": "[CH2-]C(=O)NN1C=CCC1", "atom": "C", "deprotonation_enthalpy_ev": 16.108}

**CC(=O)CC(O)C#N**

{"ion_formed": "CC(=O)[CH-]C(O)C#N", "atom": "C", "deprotonation_enthalpy_ev": 14.913}
{"ion_formed": "[CH2-]C(=O)CC(O)C#N", "atom": "C", "deprotonation_enthalpy_ev": 14.928}
{"ion_formed": "CC(=O)CC([O-])C#N", "atom": "O", "deprotonation_enthalpy_ev": 15.161}
{"ion_formed": "CC(=O)C[C-](O)C#N", "atom": "C", "deprotonation_enthalpy_ev": 15.927}

**CSCC(=O)Br**

{"ion_formed": "CS[CH-]C(=O)Br", "atom": "C", "deprotonation_enthalpy_ev": 14.564}

**CC(CS)CCN**

{"ion_formed": "CC(C[S-])CCN", "atom": "S", "deprotonation_enthalpy_ev": 15.175}